**Reaction thermochemistry, calculated (gas phase, 298.15 K, from a machine-learned potential, ±0.9 kcal/mol)**

| reaction | reaction enthalpy (kcal/mol) |
| --- | --- |
| O=[N+]([O-])C1CCC(c2ccco2)C1 + nitric acid, O[N+](=O)[O-] = O=[N+]([O-])c1ccoc1C1CCC([N+](=O)[O-])C1 + water, O | -27.9 |